**Geometry, computed (gas phase, Å, at the energy minimum)**

21
C8H10N2O
H 2.671 1.419 -2.731
H 0.310 0.598 -2.930
C 0.075 0.474 -0.799
H -0.518 -1.158 3.001
H 0.902 0.669 2.493
N 2.032 1.139 0.436
H -1.651 -0.164 -1.847
O -1.583 -1.263 1.316
C 0.767 0.740 -1.960
C -1.334 -0.042 -0.810
H 0.415 -1.700 1.598
C 0.774 0.698 0.401
C -1.522 -1.376 -0.088
C -0.345 -0.988 1.940
H -0.728 -2.075 -0.378
C 0.148 0.442 1.740
H -0.698 1.115 1.898
C 2.078 1.198 -1.854
H -2.479 -1.804 -0.383
H -2.006 0.685 -0.347
N 2.694 1.391 -0.695
SMILES: c1cc2c(nn1)CCOCC2

16
C6H6N2O2
H 2.381 2.159 -1.799
O 0.550 -0.254 1.544
H -0.171 -2.139 1.186
H 2.467 1.272 0.554
C -0.480 -1.227 1.709
H -2.582 -0.159 -0.484
N 0.584 1.315 -2.256
C -1.680 -0.683 -0.183
C 1.637 1.062 -0.103
H -0.565 -1.391 2.776
N -0.449 0.588 -1.839
C -0.466 0.089 -0.610
C 1.582 1.549 -1.404
O -1.701 -0.780 1.237
H -1.686 -1.682 -0.630
C 0.578 0.281 0.304
SMILES: c1cc2c(nn1)COCO2

39
C14H19N3O2S
C 0.124 0.409 -3.780
H 2.373 0.060 2.509
H -0.810 0.694 0.234
C 1.104 -0.122 -0.219
H 1.661 0.814 -0.147
C -0.830 0.609 3.108
H -1.018 -1.459 3.671
C 0.717 -1.690 -2.158
H 1.869 0.821 4.696
H 0.623 1.562 1.900
H -0.468 1.381 -5.592
C -0.428 2.716 -3.892
N 0.794 -0.355 -1.611
H 1.259 -1.299 2.678
C -0.115 -0.010 0.696
H 1.750 -0.936 0.119
C -2.241 -1.144 1.944
H -0.589 -1.499 -4.457
H -2.860 -2.028 2.086
H -2.442 -0.476 3.985
H 0.862 -0.920 -5.291
H -0.316 -2.060 -2.152
H -2.862 -0.371 1.485
N 0.216 1.872 -1.854
C 0.284 0.534 2.063
C 1.372 -0.225 2.826
H 1.338 -2.348 -1.556
H 1.022 -0.712 4.932
N -0.180 2.903 -2.607
O -0.130 0.897 4.310
C -0.281 1.478 -4.530
S -0.946 -1.620 0.778
C -1.648 -0.669 3.261
C 0.364 -0.973 -4.326
O 1.214 -1.715 -3.472
C 1.102 0.166 4.289
C 0.361 0.666 -2.408
H -0.747 3.595 -4.433
H -1.497 1.451 2.917
SMILES: c1cc2c(nn1)N(C[C@H]1SCC[C@H]3OCC[C@H]31)COC2